Computed conformers (gas phase, atoms numbered as in the SMILES, hydrogens last, ±0.4 kJ/mol)

**OCC/C=C/c1cccc(S)c1**

conformer,shape,energy above the lowest (kJ/mol)
1,H13-O1-C2-C3 51°; O1-C2-C3-C4 -64°; C2-C3-C4-C5 106°; C4-C5-C6-C7 -14°; C9-C10-S11-H23 -2°,0.00
2,H13-O1-C2-C3 -53°; O1-C2-C3-C4 64°; C2-C3-C4-C5 -106°; C4-C5-C6-C7 -163°; C9-C10-S11-H23 175°,0.06
3,H13-O1-C2-C3 178°; O1-C2-C3-C4 -62°; C2-C3-C4-C5 -122°; C4-C5-C6-C7 -12°; C9-C10-S11-H23 -3°,4.55
4,H13-O1-C2-C3 176°; O1-C2-C3-C4 -63°; C2-C3-C4-C5 -119°; C4-C5-C6-C7 14°; C9-C10-S11-H23 -1°,4.66
5,H13-O1-C2-C3 -178°; O1-C2-C3-C4 -177°; C2-C3-C4-C5 -116°; C4-C5-C6-C7 164°; C9-C10-S11-H23 5°,5.79

**OCC/C=C\c1cccc(S)c1**

conformer,shape,energy above the lowest (kJ/mol)
1,H13-O1-C2-C3 -62°; O1-C2-C3-C4 63°; C2-C3-C4-C5 -111°; C4-C5-C6-C7 -140°; C9-C10-S11-H23 -178°,0.00
2,H13-O1-C2-C3 -175°; O1-C2-C3-C4 68°; C2-C3-C4-C5 -117°; C4-C5-C6-C7 -137°; C9-C10-S11-H23 177°,4.55
3,H13-O1-C2-C3 48°; O1-C2-C3-C4 -65°; C2-C3-C4-C5 121°; C4-C5-C6-C7 -137°; C9-C10-S11-H23 180°,6.28
4,H13-O1-C2-C3 179°; O1-C2-C3-C4 -67°; C2-C3-C4-C5 116°; C4-C5-C6-C7 138°; C9-C10-S11-H23 3°,6.34
5,H13-O1-C2-C3 -176°; O1-C2-C3-C4 68°; C2-C3-C4-C5 -117°; C4-C5-C6-C7 44°; C9-C10-S11-H23 176°,7.43

**OCCc1cccc(/C=C/B(O)O)c1**

conformer,shape,energy above the lowest (kJ/mol)
1,H15-O1-C2-C3 64°; O1-C2-C3-C4 178°; C2-C3-C4-C5 90°; C7-C8-C9-C10 -2°; C9-C10-B11-O12 -1°,0.00
2,H15-O1-C2-C3 64°; O1-C2-C3-C4 177°; C2-C3-C4-C5 -85°; C7-C8-C9-C10 -177°; C9-C10-B11-O12 180°,0.02
3,H15-O1-C2-C3 -172°; O1-C2-C3-C4 68°; C2-C3-C4-C5 -83°; C7-C8-C9-C10 -178°; C9-C10-B11-O12 1°,0.67